**Calculated bond strengths (isolated molecules, 298.15 K, ±0.02 eV)**

[SiH3]CC=CCc1ccccc1

bond	radicals formed	bond dissociation enthalpy (eV)
C-Si	[SiH3] + [CH2]C=CCc1ccccc1	3.142
C-H	[SiH3]CC=C[CH]c1ccccc1 + hydrogen atom ([H])	3.373
C-H	[SiH3][CH]C=CCc1ccccc1 + hydrogen atom ([H])	3.723
C-C	[CH2]C=CC[SiH3] + phenyl radical ([c]1ccccc1)	3.792
C-C	[CH]=CC[SiH3] + benzyl radical ([CH2]c1ccccc1)	3.868
Si-H	[SiH2]CC=CCc1ccccc1 + hydrogen atom ([H])	4.021
C-C	[CH2][SiH3] + [CH]=CCc1ccccc1	4.318
C-H	[SiH3]C[C]=CCc1ccccc1 + hydrogen atom ([H])	4.664
C-H	[SiH3]CC=[C]Cc1ccccc1 + hydrogen atom ([H])	4.705
C-H	[SiH3]CC=CCc1c[c]ccc1 + hydrogen atom ([H])	4.876
C-H	[SiH3]CC=CCc1[c]cccc1 + hydrogen atom ([H])	4.888
C-H	[SiH3]CC=CCc1cc[c]cc1 + hydrogen atom ([H])	4.895

[SiH3]CC=Cc1ccco1

bond	radicals formed	bond dissociation enthalpy (eV)
C-Si	[SiH3] + [CH2]C=Cc1ccco1	2.877
C-H	[SiH3][CH]C=Cc1ccco1 + hydrogen atom ([H])	3.485
Si-H	[SiH2]CC=Cc1ccco1 + hydrogen atom ([H])	4.005
C-C	[CH2][SiH3] + [CH]=Cc1ccco1	4.384
C-H	[SiH3]CC=[C]c1ccco1 + hydrogen atom ([H])	4.552
C-H	[SiH3]C[C]=Cc1ccco1 + hydrogen atom ([H])	4.707
C-H	[SiH3]CC=Cc1[c]cco1 + hydrogen atom ([H])	5.182
C-H	[SiH3]CC=Cc1cc[c]o1 + hydrogen atom ([H])	5.194
C-H	[SiH3]CC=Cc1c[c]co1 + hydrogen atom ([H])	5.198
C-C	[CH]=CC[SiH3] + [c]1ccco1	5.514

C#CC(C=O)C=CO

bond	radicals formed	bond dissociation enthalpy (eV)
C-C	C#C[CH]C=CO + formyl radical ([CH]=O)	2.608
C-H	C#C[C](C=O)C=CO + hydrogen atom ([H])	2.764
C-C	C#C[CH]C=O + [CH]=CO	3.665
O-H	C#CC(C=O)C=C[O] + hydrogen atom ([H])	3.677
C-H	C#CC([C]=O)C=CO + hydrogen atom ([H])	3.928
C-C	[C]#C + O=C[CH]C=CO	3.990
C-H	C#CC(C=O)C=[C]O + hydrogen atom ([H])	4.784
C-O	[CH]=CC(C#C)C=O + hydroxyl radical ([OH])	4.825
C-H	C#CC([C]=CO)C=O + hydrogen atom ([H])	4.865
C-H	[C]#CC(C=O)C=CO + hydrogen atom ([H])	5.806

C#CC(C=O)C=Cc1ccccc1

bond	radicals formed	bond dissociation enthalpy (eV)
C-C	C#C[CH]C=Cc1ccccc1 + formyl radical ([CH]=O)	2.448
C-H	C#C[C](C=O)C=Cc1ccccc1 + hydrogen atom ([H])	2.955
C-C	C#C[CH]C=O + [CH]=Cc1ccccc1	3.603
C-H	C#CC([C]=O)C=Cc1ccccc1 + hydrogen atom ([H])	3.935
C-C	[C]#C + O=C[CH]C=Cc1ccccc1	4.239
C-H	C#CC(C=O)C=[C]c1ccccc1 + hydrogen atom ([H])	4.556
C-H	C#CC([C]=Cc1ccccc1)C=O + hydrogen atom ([H])	4.784
C-H	C#CC(C=O)C=Cc1[c]cccc1 + hydrogen atom ([H])	4.889
C-H	C#CC(C=O)C=Cc1c[c]ccc1 + hydrogen atom ([H])	4.890
C-H	C#CC(C=O)C=Cc1cc[c]cc1 + hydrogen atom ([H])	4.902
C-C	[CH]=CC(C#C)C=O + phenyl radical ([c]1ccccc1)	5.120
C-H	[C]#CC(C=O)C=Cc1ccccc1 + hydrogen atom ([H])	5.791

C#CC=CCC=O

bond	radicals formed	bond dissociation enthalpy (eV)
C-C	C#CC=C[CH2] + formyl radical ([CH]=O)	2.810
C-H	C#CC=C[CH]C=O + hydrogen atom ([H])	3.374
C-H	C#CC=CC[C]=O + hydrogen atom ([H])	3.874
C-C	[CH]=CC#C + [CH2]C=O	4.182
C-H	C#C[C]=CCC=O + hydrogen atom ([H])	4.455
C-H	C#CC=[C]CC=O + hydrogen atom ([H])	4.817
C-H	[C]#CC=CCC=O + hydrogen atom ([H])	5.656
C-C	[C]#C + [CH]=CCC=O	6.029

C#CCC(C=C)C=O

bond	radicals formed	bond dissociation enthalpy (eV)
C-C	C#C[CH2] + C=C[CH]C=O	2.517
C-C	C#CC[CH]C=C + formyl radical ([CH]=O)	2.982
C-H	C#CC[C](C=C)C=O + hydrogen atom ([H])	3.457
C-H	C#C[CH]C(C=C)C=O + hydrogen atom ([H])	3.894
C-H	C#CCC([C]=O)C=C + hydrogen atom ([H])	3.914
C-C	C#CC[CH]C=O + vinyl radical ([CH]=C)	3.954
C-H	C#CCC([C]=C)C=O + hydrogen atom ([H])	4.724
C-H	[CH]=CC(C=O)CC#C + hydrogen atom ([H])	4.832
C-C	[C]#C + [CH2]C(C=C)C=O	5.431
C-H	[C]#CCC(C=C)C=O + hydrogen atom ([H])	5.784